## Conformers of COc1ccc([C@@H](O)/C=C\C=O)cc1 (computed, gas phase, atoms numbered as in the SMILES, hydrogens last, from a machine-learned potential, ±0.004 eV)

conformer: shape | relative energy (eV)
1: C1-O2-C3-C4 -179°; C5-C6-C7-O8 177°; C6-C7-O8-H21 -165°; C6-C7-C9-C10 166°; C9-C10-C11-O12 19°; hydrogen bond O8-H···O12 2.00 Å | 0.000
2: C1-O2-C3-C4 0°; C5-C6-C7-O8 141°; C6-C7-O8-H21 -55°; C6-C7-C9-C10 97°; C9-C10-C11-O12 -14° | 0.008
3: C1-O2-C3-C4 -1°; C5-C6-C7-O8 148°; C6-C7-O8-H21 -167°; C6-C7-C9-C10 167°; C9-C10-C11-O12 18°; hydrogen bond O8-H···O12 2.00 Å | 0.013
4: C1-O2-C3-C4 0°; C5-C6-C7-O8 -39°; C6-C7-O8-H21 -53°; C6-C7-C9-C10 97°; C9-C10-C11-O12 -15° | 0.014
5: C1-O2-C3-C4 180°; C5-C6-C7-O8 -46°; C6-C7-O8-H21 -51°; C6-C7-C9-C10 104°; C9-C10-C11-O12 -178° | 0.035